Vibrations (computed, isolated molecules, harmonic)

O=C(O)CCC=C=CC1CC1, C9H12O2

Vibrational wavenumbers, cm⁻¹: 40, 53, 68, 70, 118, 160, 198, 262, 325, 340, 409, 458, 511, 523, 604, 642, 672, 738, 776, 815, 831, 866, 890, 895, 923, 942, 970, 1006, 1049, 1071, 1074, 1133, 1135, 1160, 1197, 1205, 1217, 1220, 1256, 1285, 1323, 1361, 1386, 1428, 1466, 1473, 1474, 1486, 1518, 1815, 2023, 3043, 3058, 3083, 3117, 3127, 3141, 3148, 3148, 3188, 3228, 3243, 3768
Zero-point energy: 120.3 kcal/mol
Entropy at 298.15 K (vibrations below 60 cm^-1 counted as 60): 448.5 J/(mol K)
Rotational constants (GHz): 1.667, 0.791, 0.616

O=C(O)CCC=C=CCF, C7H9FO2

Vibrational wavenumbers, cm⁻¹: 70, 78, 102, 116, 150, 179, 208, 272, 368, 432, 445, 562, 576, 584, 614, 722, 761, 820, 867, 886, 935, 980, 993, 1025, 1048, 1105, 1142, 1176, 1224, 1255, 1272, 1310, 1345, 1354, 1403, 1411, 1461, 1482, 1497, 1518, 1809, 2017, 3067, 3073, 3085, 3122, 3140, 3153, 3160, 3172, 3722
Zero-point energy: 94.7 kcal/mol
Entropy at 298.15 K (vibrations below 60 cm^-1 counted as 60): 420.1 J/(mol K)
Rotational constants (GHz): 1.801, 1.125, 0.834

O=C(O)CCC=C=CCO, C7H10O3

Vibrational wavenumbers, cm⁻¹: 32, 71, 113, 123, 140, 178, 211, 266, 355, 428, 457, 530, 546, 550, 598, 652, 689, 720, 809, 871, 901, 930, 967, 1004, 1063, 1072, 1096, 1151, 1169, 1222, 1242, 1248, 1301, 1354, 1367, 1380, 1408, 1442, 1456, 1469, 1491, 1514, 1799, 2022, 3026, 3049, 3055, 3091, 3095, 3127, 3149, 3152, 3756, 3770
Zero-point energy: 102.5 kcal/mol
Entropy at 298.15 K (vibrations below 60 cm^-1 counted as 60): 424.8 J/(mol K)
Rotational constants (GHz): 1.713, 1.074, 0.786

O=CC=C=CCCCO, C7H10O2

Vibrational wavenumbers, cm⁻¹: 68, 84, 125, 138, 172, 192, 241, 314, 355, 409, 475, 524, 568, 712, 777, 820, 872, 890, 917, 950, 976, 1018, 1057, 1097, 1111, 1135, 1192, 1253, 1281, 1313, 1362, 1387, 1412, 1423, 1442, 1446, 1478, 1492, 1512, 1726, 2002, 2974, 3011, 3032, 3041, 3066, 3079, 3094, 3156, 3178, 3739
Zero-point energy: 98.8 kcal/mol
Entropy at 298.15 K (vibrations below 60 cm^-1 counted as 60): 406.7 J/(mol K)
Rotational constants (GHz): 2.390, 1.183, 0.867

O=CC=C=CCCc1ccccc1, C12H12O

Vibrational wavenumbers, cm⁻¹: 20, 54, 57, 85, 159, 163, 196, 246, 293, 340, 409, 410, 453, 480, 523, 555, 628, 662, 706, 714, 745, 779, 858, 872, 896, 911, 953, 977, 987, 1005, 1013, 1020, 1046, 1054, 1102, 1110, 1132, 1173, 1193, 1204, 1228, 1242, 1274, 1323, 1353, 1375, 1384, 1398, 1446, 1482, 1488, 1492, 1535, 1632, 1654, 1744, 2005, 2957, 3033, 3040, 3069, 3083, 3146, 3171, 3173, 3178, 3188, 3197, 3209
Zero-point energy: 128.2 kcal/mol
Entropy at 298.15 K (vibrations below 60 cm^-1 counted as 60): 458.3 J/(mol K)
Rotational constants (GHz): 0.889, 0.829, 0.512

O=CC=C=CCc1ccco1, C9H8O2

Vibrational wavenumbers, cm⁻¹: 21, 38, 89, 119, 142, 204, 257, 322, 363, 456, 530, 583, 610, 652, 696, 750, 790, 822, 878, 888, 901, 910, 955, 1013, 1016, 1033, 1099, 1105, 1132, 1176, 1197, 1245, 1260, 1291, 1327, 1392, 1424, 1450, 1474, 1550, 1642, 1748, 2008, 2955, 3058, 3110, 3159, 3182, 3257, 3268, 3293
Zero-point energy: 91.3 kcal/mol
Entropy at 298.15 K (vibrations below 60 cm^-1 counted as 60): 424.3 J/(mol K)
Rotational constants (GHz): 2.543, 0.494, 0.425